Weakest bonds, calculated (isolated molecules, 298.15 K, ±2 kJ/mol)

{"molecule": "O=[N+]([O-])C1CCN([N+](=O)[O-])C1", "weakest_bond": "N-N", "bond_dissociation_enthalpy_kj_per_mol": 187.3}